Proton affinities (computed, isolated molecules, 298.15 K, ±1.9 kJ/mol)

O=C1C=CC=CC1Cl

{"ion_formed": "[OH+]=C1C=CC=CC1Cl", "atom": "O", "proton_affinity_kj_per_mol": 849.1}

N#CCCC=N

{"ion_formed": "N#CCCC=[NH2+]", "atom": "N", "proton_affinity_kj_per_mol": 884.1}
{"ion_formed": "N=CCCC#[NH+]", "atom": "N", "proton_affinity_kj_per_mol": 824.3}

CS(=O)C=CC=CN

{"ion_formed": "CS(=[OH+])C=CC=CN", "atom": "O", "proton_affinity_kj_per_mol": 951.8}
{"ion_formed": "CS(=O)C=CC=C[NH3+]", "atom": "N", "proton_affinity_kj_per_mol": 924.0}

NCc1coc(CO)n1

{"ion_formed": "NCc1coc(CO)[nH+]1", "atom": "N", "proton_affinity_kj_per_mol": 938.2}
{"ion_formed": "[NH3+]Cc1coc(CO)n1", "atom": "N", "proton_affinity_kj_per_mol": 922.9}

COCNCOC

{"ion_formed": "COC[NH2+]COC", "atom": "N", "proton_affinity_kj_per_mol": 916.7}
{"ion_formed": "COCNC[OH+]C", "atom": "O", "proton_affinity_kj_per_mol": 893.2}

C1CC2CCOCC2C1

{"ion_formed": "C1CC2CC[OH+]CC2C1", "atom": "O", "proton_affinity_kj_per_mol": 833.6}

COCCC(N=O)SC

{"ion_formed": "C[OH+]CCC(N=O)SC", "atom": "O", "proton_affinity_kj_per_mol": 844.5}
{"ion_formed": "COCCC(N=O)[SH+]C", "atom": "S", "proton_affinity_kj_per_mol": 836.2}